## Bond dissociation enthalpies, calculated (isolated molecules, 298.15 K, some bonds left out, machine-learned potential, ±0.5 kcal/mol)

### CC(C)C1(C)CS1

{"bond": "C-H", "radicals_formed": "[CH2]C(C)C1(C)CS1 + hydrogen atom, [H]", "bond_dissociation_enthalpy_kcal_per_mol": 101.7}
{"bond": "C-H", "radicals_formed": "CC(C)C1(C)[CH]S1 + hydrogen atom, [H]", "bond_dissociation_enthalpy_kcal_per_mol": 101.0}
{"bond": "C-C", "radicals_formed": "CC(C)[C]1CS1 + methyl radical, [CH3]", "bond_dissociation_enthalpy_kcal_per_mol": 91.2}
{"bond": "C-C", "radicals_formed": "isopropyl radical, C[CH]C + C[C]1CS1", "bond_dissociation_enthalpy_kcal_per_mol": 89.7}

### CC(C)C1(Cl)CNCN1

{"bond": "C-H", "radicals_formed": "[CH2]C(C)C1(Cl)CNCN1 + hydrogen atom, [H]", "bond_dissociation_enthalpy_kcal_per_mol": 102.2}
{"bond": "N-H", "radicals_formed": "CC(C)C1(Cl)CNC[N]1 + hydrogen atom, [H]", "bond_dissociation_enthalpy_kcal_per_mol": 94.6}
{"bond": "C-H", "radicals_formed": "CC(C)C1(Cl)[CH]NCN1 + hydrogen atom, [H]", "bond_dissociation_enthalpy_kcal_per_mol": 91.8}
{"bond": "N-H", "radicals_formed": "CC(C)C1(Cl)C[N]CN1 + hydrogen atom, [H]", "bond_dissociation_enthalpy_kcal_per_mol": 91.5}
{"bond": "C-H", "radicals_formed": "CC(C)C1(Cl)CN[CH]N1 + hydrogen atom, [H]", "bond_dissociation_enthalpy_kcal_per_mol": 90.8}
{"bond": "C-C", "radicals_formed": "isopropyl radical, C[CH]C + Cl[C]1CNCN1", "bond_dissociation_enthalpy_kcal_per_mol": 85.0}
{"bond": "C-Cl", "radicals_formed": "CC(C)[C]1CNCN1 + chlorine atom, [Cl]", "bond_dissociation_enthalpy_kcal_per_mol": 82.7}

### CC(C)C1(F)CCCO1

{"bond": "C-F", "radicals_formed": "CC(C)[C]1CCCO1 + fluorine atom, [F]", "bond_dissociation_enthalpy_kcal_per_mol": 118.9}
{"bond": "C-H", "radicals_formed": "[CH2]C(C)C1(F)CCCO1 + hydrogen atom, [H]", "bond_dissociation_enthalpy_kcal_per_mol": 102.1}
{"bond": "C-H", "radicals_formed": "CC(C)C1(F)[CH]CCO1 + hydrogen atom, [H]", "bond_dissociation_enthalpy_kcal_per_mol": 99.5}
{"bond": "C-H", "radicals_formed": "CC(C)C1(F)C[CH]CO1 + hydrogen atom, [H]", "bond_dissociation_enthalpy_kcal_per_mol": 98.5}
{"bond": "C-H", "radicals_formed": "C[C](C)C1(F)CCCO1 + hydrogen atom, [H]", "bond_dissociation_enthalpy_kcal_per_mol": 98.3}
{"bond": "C-H", "radicals_formed": "CC(C)C1(F)CC[CH]O1 + hydrogen atom, [H]", "bond_dissociation_enthalpy_kcal_per_mol": 95.4}
{"bond": "C-C", "radicals_formed": "isopropyl radical, C[CH]C + F[C]1CCCO1", "bond_dissociation_enthalpy_kcal_per_mol": 92.6}
{"bond": "C-C", "radicals_formed": "methyl radical, [CH3] + C[CH]C1(F)CCCO1", "bond_dissociation_enthalpy_kcal_per_mol": 90.0}